Relaxed molecules, calculated positions (nm). Atoms in the order of the SMILES, hydrogens last

C/N=C(/CN)CC(=O)O

Bonds of each atom but hydrogen, with their lengths:
C1: N2 0.1457, H10 0.1091, H11 0.1084, H12 0.1091
N2: C1 0.1457, C3 0.1271
C3: N2 0.1271, C4 0.1513, C6 0.1516
C4: C3 0.1513, N5 0.1470, H13 0.1093, H14 0.1089
N5: C4 0.1470, H15 0.1013, H16 0.1011
C6: C3 0.1516, C7 0.1523, H17 0.1092, H18 0.1082
C7: C6 0.1523, O8 0.1201, O9 0.1336
O8: C7 0.1201
O9: C7 0.1336, H19 0.0985

Double bonds: N2=C3, C7=O8

Angles: C1–N2–C3 120°, N2–C3–C4 116°, N2–C3–C6 126°, C4–C3–C6 118°, C3–C4–N5 112°, C3–C6–C7 114°, C6–C7–O8 122°, C6–C7–O9 116°, O8–C7–O9 122°

atom x y z
C1 -0.0653 0.2284 -0.1302
N2 -0.0025 0.0984 -0.1499
C3 0.0105 0.0187 -0.0517
C4 0.0698 -0.1169 -0.0831
N5 0.1544 -0.1660 0.0266
C6 -0.0280 0.0481 0.0920
C7 -0.1244 -0.0532 0.1524
O8 -0.2393 -0.0268 0.1754
O9 -0.0727 -0.1734 0.1795
H10 -0.1654 0.2192 -0.0877
H11 -0.0731 0.2776 -0.2265
H12 -0.0055 0.2917 -0.0644
H13 -0.0121 -0.1883 -0.0946
H14 0.1211 -0.1085 -0.1788
H15 0.2365 -0.1076 0.0368
H16 0.1877 -0.2590 0.0052
H17 0.0630 0.0488 0.1524
H18 -0.0750 0.1453 0.0997
H19 0.0202 -0.1767 0.1468

O/N=C(/COC(F)(F)F)c1cccs1

Bonds of each atom but hydrogen, with their lengths:
O1: N2 0.1390, H15 0.0960
N2: O1 0.1390, C3 0.1287
C3: N2 0.1287, C4 0.1498, C10 0.1453
C4: C3 0.1498, O5 0.1442, H16 0.1091, H17 0.1086
O5: C4 0.1442, C6 0.1337
C6: O5 0.1337, F7 0.1318, F8 0.1343, F9 0.1337
F7: C6 0.1318
F8: C6 0.1343
F9: C6 0.1337
C10: C3 0.1453, C11 0.1381, S14 0.1728
C11: C10 0.1381, C12 0.1411, H18 0.1078
C12: C11 0.1411, C13 0.1370, H19 0.1079
C13: C12 0.1370, S14 0.1703, H20 0.1076
S14: C10 0.1728, C13 0.1703

Double bond: N2=C3
Aromatic bonds: C10:C11, C10:S14, C11:C12, C12:C13, C13:S14

Angles: O1–N2–C3 112°, N2–C3–C4 112°, N2–C3–C10 129°, C4–C3–C10 119°, C3–C4–O5 108°, C4–O5–C6 115°, O5–C6–F7 109°, O5–C6–F8 112°, O5–C6–F9 113°, F7–C6–F8 108°, F7–C6–F9 109°, F8–C6–F9 106°, C3–C10–C11 124°, C3–C10–S14 125°, C11–C10–S14 110°, C10–C11–C12 113°, C11–C12–C13 112°, C12–C13–S14 112°, C10–S14–C13 92°

atom x y z
O1 -0.1346 0.1278 -0.2652
N2 -0.0078 0.0798 -0.2345
C3 0.0034 0.0499 -0.1098
C4 0.1407 0.0013 -0.0747
O5 0.1303 -0.1376 -0.0374
C6 0.2408 -0.1886 0.0179
F7 0.2204 -0.3166 0.0420
F8 0.2721 -0.1288 0.1340
F9 0.3482 -0.1766 -0.0608
C10 -0.0962 0.0604 -0.0045
C11 -0.0740 0.0266 0.1275
C12 -0.1870 0.0463 0.2097
C13 -0.2940 0.0946 0.1390
S14 -0.2582 0.1165 -0.0260
H15 -0.1285 0.1448 -0.3595
H16 0.1818 0.0579 0.0090
H17 0.2048 0.0109 -0.1618
H18 0.0197 -0.0126 0.1635
H19 -0.1894 0.0255 0.3155
H20 -0.3922 0.1184 0.1761